Conformers of CC(=O)OCC(=S)OC[Si](C)(C)C, calculated (isolated molecules, atoms numbered as in the SMILES, hydrogens last, machine-learned potential, ±0.4 kJ/mol)

conformer	shape	ΔE (kJ/mol)
1	C1-C2-O4-C5 -175°; C2-O4-C5-C6 71°; O4-C5-C6-S7 20°; C5-C6-O8-C9 179°; C6-O8-C9-Si10 -96°	0.00
2	C1-C2-O4-C5 176°; C2-O4-C5-C6 -69°; O4-C5-C6-S7 -27°; C5-C6-O8-C9 -179°; C6-O8-C9-Si10 95°	0.36
3	C1-C2-O4-C5 176°; C2-O4-C5-C6 -76°; O4-C5-C6-S7 -177°; C5-C6-O8-C9 178°; C6-O8-C9-Si10 -171°	0.77
4	C1-C2-O4-C5 -173°; C2-O4-C5-C6 77°; O4-C5-C6-S7 8°; C5-C6-O8-C9 -180°; C6-O8-C9-Si10 -173°	2.59
5	C1-C2-O4-C5 -177°; C2-O4-C5-C6 75°; O4-C5-C6-S7 -179°; C5-C6-O8-C9 180°; C6-O8-C9-Si10 -102°	4.99